Distorted molecules: calculated positions (Å), relaxed positions (Å), forces (eV/Å, ±0.009) and work on the way back, half of force times distance (eV); atoms in the order of the SMILES, hydrogens last

## COCC1=CC(=O)C=CC1=O

atom x y z x0 y0 z0 Fx Fy Fz work
C1 -1.573 -0.214 3.053 -1.531 -0.176 3.019 -0.285 3.083 -3.848 0.118
O2 -0.634 0.076 2.018 -0.548 0.001 2.023 -0.094 -1.137 -0.724 0.037
C3 -1.224 -0.230 0.751 -1.079 -0.210 0.742 4.616 2.014 -0.117 0.355
C4 -0.041 0.130 -0.246 -0.009 -0.017 -0.283 0.929 -2.851 -0.359 0.231
C5 1.288 0.302 0.053 1.257 0.311 0.017 0.334 1.148 0.215 -0.004
C6 2.382 0.521 -1.173 2.276 0.488 -1.035 -7.287 -1.616 3.362 0.645
O7 3.444 0.752 -0.813 3.426 0.786 -0.761 6.305 1.409 0.928 -0.009
C8 1.895 0.368 -2.483 1.862 0.291 -2.442 -5.428 -2.470 -3.404 0.115
C9 0.515 -0.107 -2.862 0.601 -0.039 -2.748 6.780 2.415 8.892 0.880
C10 -0.348 -0.247 -1.661 -0.419 -0.214 -1.694 -6.582 1.127 -2.553 0.294
O11 -1.666 -0.401 -1.972 -1.568 -0.513 -1.975 5.333 0.074 1.553 0.255
H12 -1.051 -0.080 3.889 -1.051 -0.004 3.978 1.656 0.677 3.650 0.188
H13 -2.283 0.586 2.833 -2.353 0.533 2.892 -0.930 -0.528 1.111 0.079
H14 -1.919 -1.171 2.986 -1.936 -1.192 2.996 -1.285 -2.499 -0.243 0.036
H15 -1.919 0.491 0.459 -1.905 0.482 0.538 -2.003 0.731 0.016 -0.017
H16 -1.526 -1.244 0.687 -1.492 -1.222 0.647 -0.407 -0.855 -0.302 -0.010
H17 1.705 0.495 1.152 1.576 0.458 1.038 -1.009 -0.525 -2.662 0.227
H18 2.581 0.382 -3.274 2.631 0.427 -3.189 1.041 0.512 -0.971 -0.004
H19 0.298 -0.173 -3.812 0.263 -0.191 -3.764 -1.683 -0.709 -4.544 -0.073

Sum of the work: 3.344 eV. Energy above the relaxed shape: 3.556 eV

## CC(=O)C[C@@H]1O[C@H]1[S@@](C)=O

atom x y z x0 y0 z0 Fx Fy Fz work
C1 -3.179 -0.281 -0.552 -3.149 -0.341 -0.523 5.602 -4.936 -1.370 0.212
C2 -1.613 -0.492 -0.181 -1.687 -0.478 -0.196 -2.231 -0.242 -3.095 0.104
O3 -1.027 -1.368 -0.837 -0.945 -1.194 -0.833 0.092 2.061 2.346 0.188
C4 -1.208 0.545 0.975 -1.178 0.327 0.982 4.395 -3.953 -3.059 0.486
C5 0.329 0.076 1.391 0.265 0.043 1.265 0.139 4.728 -2.306 0.063
O6 0.984 1.242 2.091 0.994 1.046 1.980 0.725 -3.992 -2.291 0.522
C7 1.538 0.667 0.511 1.322 0.811 0.619 -12.354 6.039 3.848 1.977
S8 2.930 -0.024 0.322 2.908 0.024 0.338 -5.288 -12.000 5.617 -0.185
C9 2.494 -0.306 -1.156 2.452 -0.559 -1.301 -1.736 -9.785 -7.173 1.794
O10 3.807 0.917 0.274 3.914 1.091 0.151 13.885 12.917 0.117 1.859
H11 -3.738 -0.655 0.160 -3.744 -0.757 0.292 -2.634 -2.212 3.921 0.380
H12 -3.307 0.649 -0.484 -3.420 0.710 -0.615 -1.326 7.596 -0.335 0.329
H13 -3.475 -0.771 -1.433 -3.373 -0.869 -1.443 0.101 -0.200 -1.355 0.022
H14 -1.539 1.549 0.746 -1.314 1.390 0.770 0.476 0.036 0.293 0.054
H15 -1.775 -0.034 1.589 -1.794 0.108 1.857 -2.074 -0.418 3.089 0.404
H16 0.403 -1.024 1.529 0.504 -0.970 1.571 0.123 0.923 1.030 0.053
H17 1.099 1.642 -0.096 1.102 1.621 -0.073 1.816 -2.700 1.143 0.044
H18 2.179 0.263 -1.945 2.235 0.304 -1.927 -0.348 2.667 -1.278 0.033
H19 3.349 -1.018 -1.558 3.317 -1.090 -1.691 -1.227 1.533 0.270 -0.054
H20 1.617 -1.177 -1.205 1.589 -1.218 -1.226 1.860 1.938 0.585 -0.072

Sum of the work: 8.214 eV. Energy above the relaxed shape: 8.100 eV

## O[C@H](COC(F)(F)F)[C@@H](O)Oc1ccccc1

atom x y z x0 y0 z0 Fx Fy Fz work
O1 1.913 2.573 -0.793 1.969 2.628 -0.785 1.324 0.691 -0.594 0.054
C2 1.771 1.273 -0.233 1.747 1.366 -0.206 -1.692 4.880 2.030 0.275
C3 2.367 0.225 -0.983 2.388 0.252 -1.010 2.481 2.061 -4.064 0.109
O4 1.671 0.179 -2.262 1.684 0.153 -2.269 -0.065 -1.416 -0.034 0.018
C5 2.191 -0.692 -3.155 2.243 -0.664 -3.173 3.984 0.628 2.449 0.090
F6 1.488 -0.728 -4.168 1.467 -0.684 -4.243 -2.252 0.610 -3.706 0.176
F7 3.510 -0.239 -3.467 3.458 -0.257 -3.540 -1.927 -0.818 0.149 0.052
F8 2.352 -1.974 -2.785 2.373 -1.913 -2.720 0.104 0.554 1.006 0.051
C9 0.233 1.251 -0.013 0.250 1.169 0.034 3.477 -4.965 -0.136 0.230
O10 -0.466 1.426 -1.127 -0.502 1.427 -1.118 -1.373 0.517 -1.780 0.017
O11 0.189 -0.113 0.482 0.094 -0.141 0.510 -3.450 -0.345 1.381 0.188
C12 -1.051 -0.439 1.166 -1.072 -0.446 1.176 0.775 -0.840 -0.265 -0.007
C13 -1.077 -1.685 1.834 -1.058 -1.646 1.883 0.867 -1.602 0.781 -0.004
C14 -2.222 -2.092 2.598 -2.183 -2.037 2.592 2.745 2.576 -2.721 0.133
C15 -3.283 -1.245 2.584 -3.323 -1.236 2.602 -3.318 -2.579 2.635 0.078
C16 -3.344 -0.117 1.891 -3.326 -0.047 1.888 -0.033 3.873 -1.756 0.138
C17 -2.224 0.347 1.188 -2.207 0.357 1.163 1.080 0.077 -0.574 0.017
H18 1.314 2.716 -1.533 1.292 2.754 -1.457 0.010 -0.376 0.172 -0.001
H19 2.306 1.399 0.735 2.243 1.367 0.766 -0.558 -0.571 -0.454 0.020
H20 3.438 0.451 -1.260 3.427 0.509 -1.205 -1.050 -0.026 0.664 0.023
H21 2.317 -0.650 -0.518 2.312 -0.697 -0.486 -0.392 -3.790 1.820 0.119
H22 -0.101 1.858 0.730 -0.093 1.891 0.776 -0.702 2.125 1.897 0.076
H23 -0.130 0.845 -1.826 -0.210 0.810 -1.799 -0.044 0.080 0.287 0.004
H24 -0.173 -2.419 1.831 -0.163 -2.250 1.868 -1.568 1.724 -0.193 0.134
H25 -2.210 -2.958 3.138 -2.168 -2.967 3.141 0.024 -2.087 1.181 0.012
H26 -4.201 -1.561 3.152 -4.198 -1.541 3.158 1.000 0.386 -0.545 0.004
H27 -4.227 0.568 1.888 -4.208 0.577 1.878 0.732 -0.961 0.113 0.002
H28 -2.241 1.290 0.635 -2.237 1.263 0.578 -0.178 -0.406 0.258 -0.002

Sum of the work: 2.005 eV. Energy above the relaxed shape: 1.969 eV